**Calculated conformers of C[C@H](CO)c1nnc([C@@H](C)[C@@H](O)C#N)cc1O/C=N/O (isolated molecules, atoms numbered as in the SMILES, hydrogens last, machine-learned potential, ±0.1 kcal/mol)**

conformer,shape,ΔE (kcal/mol)
1,C1-C2-C3-O4 -54°; C2-C3-O4-H27 -62°; C1-C2-C5-N6 99°; N7-C8-C9-C10 144°; C8-C9-C11-O12 173°; hydrogen bond O4-H···N6 2.06 Å,0.00
2,C1-C2-C3-O4 174°; C2-C3-O4-H27 162°; C1-C2-C5-N6 59°; N7-C8-C9-C10 -84°; C8-C9-C11-O12 -67°; hydrogen bond O12-H···N7 1.94 Å,0.23
3,C1-C2-C3-O4 -55°; C2-C3-O4-H27 -63°; C1-C2-C5-N6 102°; N7-C8-C9-C10 -62°; C8-C9-C11-O12 60°; hydrogen bond O4-H···N6 2.08 Å,1.57
4,C1-C2-C3-O4 -66°; C2-C3-O4-H27 -177°; C1-C2-C5-N6 -141°; N7-C8-C9-C10 -55°; C8-C9-C11-O12 -66°; hydrogen bond O12-H···N7 1.99 Å,2.82
5,C1-C2-C3-O4 64°; C2-C3-O4-H27 -178°; C1-C2-C5-N6 -114°; N7-C8-C9-C10 -77°; C8-C9-C11-O12 -67°; hydrogen bond O12-H···N7 1.95 Å,2.90